Vibrations, calculated (isolated molecules, harmonic)

CC(=O)O[C@H]1C[C@@H]1/C=C/c1ccncc1, C12H13NO2:

Frequencies (harmonic, cm-1): 23, 36, 45, 64, 71, 86, 119, 147, 212, 256, 279, 355, 383, 385, 417, 482, 492, 540, 610, 635, 652, 677, 748, 800, 819, 840, 864, 874, 884, 937, 954, 978, 990, 995, 1004, 1009, 1030, 1068, 1073, 1089, 1091, 1104, 1109, 1124, 1186, 1222, 1238, 1243, 1268, 1272, 1322, 1332, 1347, 1368, 1409, 1432, 1445, 1481, 1488, 1501, 1531, 1600, 1645, 1705, 1807, 3067, 3142, 3152, 3155, 3158, 3162, 3170, 3174, 3183, 3190, 3191, 3201, 3250
Zero-point energy: 6.161 eV
Entropy at 298.15 K (vibrations below 60 cm^-1 counted as 60): 509.6 J/(mol K)
Rotational constants (GHz): 1.823, 0.212, 0.193

CC(=O)O[C@H]1C[C@@H]1/C=C\c1ccncc1, C12H13NO2:

Frequencies (harmonic, cm-1): 33, 47, 51, 62, 76, 90, 135, 173, 216, 267, 310, 345, 388, 404, 447, 464, 499, 569, 607, 652, 672, 688, 735, 767, 803, 824, 850, 883, 905, 914, 938, 986, 988, 1003, 1006, 1012, 1041, 1058, 1072, 1088, 1092, 1101, 1109, 1139, 1180, 1224, 1233, 1244, 1252, 1276, 1288, 1316, 1363, 1402, 1416, 1440, 1459, 1481, 1488, 1497, 1532, 1594, 1645, 1694, 1804, 3065, 3143, 3143, 3149, 3169, 3169, 3171, 3183, 3183, 3191, 3192, 3201, 3248
Zero-point energy: 6.171 eV
Entropy at 298.15 K (vibrations below 60 cm^-1 counted as 60): 503.1 J/(mol K)
Rotational constants (GHz): 0.945, 0.380, 0.297

CC(=O)O/C=C/[C@H]1C[C@H]1C(=O)O, C8H10O4:

Frequencies (harmonic, cm-1): 26, 44, 67, 76, 87, 112, 173, 208, 263, 292, 305, 406, 474, 484, 493, 598, 615, 648, 661, 767, 811, 828, 859, 879, 932, 957, 974, 1003, 1023, 1071, 1081, 1113, 1132, 1141, 1167, 1196, 1237, 1268, 1278, 1318, 1323, 1410, 1425, 1455, 1480, 1487, 1496, 1728, 1803, 1814, 3067, 3143, 3151, 3169, 3184, 3202, 3212, 3225, 3250, 3771
Zero-point energy: 4.703 eV
Entropy at 298.15 K (vibrations below 60 cm^-1 counted as 60): 471.5 J/(mol K)
Rotational constants (GHz): 2.028, 0.360, 0.337

CC(=O)O/C=C\[C@H]1C[C@H]1C(=O)O, C8H10O4:

Frequencies (harmonic, cm-1): 24, 32, 64, 74, 90, 119, 166, 221, 246, 296, 347, 433, 437, 546, 595, 601, 620, 654, 667, 762, 788, 823, 829, 873, 934, 961, 962, 997, 1014, 1071, 1074, 1085, 1118, 1137, 1166, 1195, 1226, 1264, 1269, 1317, 1347, 1409, 1446, 1455, 1480, 1488, 1496, 1726, 1803, 1819, 3066, 3141, 3151, 3184, 3194, 3212, 3214, 3250, 3251, 3772
Zero-point energy: 4.712 eV
Entropy at 298.15 K (vibrations below 60 cm^-1 counted as 60): 468.8 J/(mol K)
Rotational constants (GHz): 2.094, 0.372, 0.362

CC(=O)O/C=C\[C@H]1C[C@@H]1C(=O)O, C8H10O4:

Frequencies (harmonic, cm-1): 24, 30, 54, 68, 82, 118, 169, 191, 248, 288, 337, 425, 440, 540, 598, 599, 622, 638, 668, 764, 773, 826, 868, 888, 947, 949, 977, 999, 1010, 1070, 1080, 1082, 1117, 1132, 1173, 1196, 1225, 1262, 1266, 1299, 1345, 1408, 1428, 1461, 1480, 1487, 1500, 1729, 1806, 1819, 3067, 3144, 3152, 3181, 3185, 3205, 3213, 3247, 3252, 3771
Zero-point energy: 4.706 eV
Entropy at 298.15 K (vibrations below 60 cm^-1 counted as 60): 472.9 J/(mol K)
Rotational constants (GHz): 1.841, 0.379, 0.349

CC(=O)O/C=C/[C@H]1C[C@H]1C(C)=O, C9H12O3:

Frequencies (harmonic, cm-1): 24, 43, 64, 75, 86, 111, 133, 173, 206, 262, 290, 304, 368, 452, 474, 492, 597, 599, 632, 662, 762, 818, 849, 868, 912, 947, 961, 976, 1004, 1022, 1053, 1071, 1081, 1108, 1128, 1139, 1195, 1200, 1237, 1270, 1276, 1323, 1386, 1410, 1418, 1432, 1473, 1480, 1484, 1487, 1488, 1726, 1758, 1813, 3041, 3068, 3111, 3143, 3147, 3164, 3165, 3182, 3184, 3200, 3225, 3247
Zero-point energy: 5.299 eV
Entropy at 298.15 K (vibrations below 60 cm^-1 counted as 60): 485.7 J/(mol K)
Rotational constants (GHz): 1.948, 0.365, 0.342